**Conformers, computed (isolated molecules, atoms numbered as in the SMILES, hydrogens last, ±0.004 eV)**

CN(/C=C\P(C)C)CC(F)F

{"conformer": "1", "shape": "C1-N2-C3-C4 169°; C3-C4-P5-C6 -144°; C1-N2-C8-C9 -84°; N2-C8-C9-F10 179°", "energy_above_the_lowest_ev": 0.000}
{"conformer": "2", "shape": "C1-N2-C3-C4 -3°; C3-C4-P5-C6 -128°; C1-N2-C8-C9 -79°; N2-C8-C9-F10 67°", "energy_above_the_lowest_ev": 0.031}
{"conformer": "3", "shape": "C1-N2-C3-C4 165°; C3-C4-P5-C6 138°; C1-N2-C8-C9 -72°; N2-C8-C9-F10 -45°", "energy_above_the_lowest_ev": 0.064}

C#CC[C@H](F)CO

{"conformer": "1", "shape": "C2-C3-C4-F5 -174°; C3-C4-C6-O7 -180°; C4-C6-O7-H14 -58°", "energy_above_the_lowest_ev": 0.000}
{"conformer": "2", "shape": "C2-C3-C4-F5 67°; C3-C4-C6-O7 -177°; C4-C6-O7-H14 -61°", "energy_above_the_lowest_ev": 0.036}
{"conformer": "3", "shape": "C2-C3-C4-F5 -63°; C3-C4-C6-O7 57°; C4-C6-O7-H14 62°", "energy_above_the_lowest_ev": 0.037}
{"conformer": "4", "shape": "C2-C3-C4-F5 76°; C3-C4-C6-O7 -53°; C4-C6-O7-H14 84°", "energy_above_the_lowest_ev": 0.066}
{"conformer": "5", "shape": "C2-C3-C4-F5 63°; C3-C4-C6-O7 -64°; C4-C6-O7-H14 174°", "energy_above_the_lowest_ev": 0.081}

CO[C@]1(O[C@H]2CCCCO2)CNCC[C@H]1[Si](C)(C)C

{"conformer": "1", "shape": "C1-O2-C3-O4 71°; O2-C3-O4-C5 49°; C3-O4-C5-C6 155°; C14-C15-Si16-C17 -131°; O2 on C3 axial; O4 on C3 equatorial; Si16 on C15 axial; O4 on C5 equatorial", "energy_above_the_lowest_ev": 0.000}
{"conformer": "2", "shape": "C1-O2-C3-O4 96°; O2-C3-O4-C5 -40°; C3-O4-C5-C6 168°; C14-C15-Si16-C17 -80°; O2 on C3 equatorial; O4 on C3 axial; Si16 on C15 equatorial; O4 on C5 equatorial", "energy_above_the_lowest_ev": 0.024}
{"conformer": "3", "shape": "C1-O2-C3-O4 -65°; O2-C3-O4-C5 -59°; C3-O4-C5-C6 149°; C14-C15-Si16-C17 88°", "energy_above_the_lowest_ev": 0.025}
{"conformer": "4", "shape": "C1-O2-C3-O4 67°; O2-C3-O4-C5 47°; C3-O4-C5-C6 146°; C14-C15-Si16-C17 43°; O2 on C3 equatorial; O4 on C3 axial; Si16 on C15 equatorial; O4 on C5 equatorial", "energy_above_the_lowest_ev": 0.050}
{"conformer": "5", "shape": "C1-O2-C3-O4 59°; O2-C3-O4-C5 177°; C3-O4-C5-C6 155°; C14-C15-Si16-C17 1°; O2 on C3 equatorial; O4 on C3 axial; Si16 on C15 equatorial; O4 on C5 equatorial", "energy_above_the_lowest_ev": 0.061}